Electron affinities of radicals (computed, isolated molecules, 298.15 K, ±2 kJ/mol)

radical	anion	electron affinity (kJ/mol)
[C]#CCC(N)CBr	[C-]#CCC(N)CBr	318.6
[O]C1CCCC(C2CC2)N1	[O-]C1CCCC(C2CC2)N1	210.8
OC1CCCC(C2CC2)[N]1	OC1CCCC(C2CC2)[N-]1	130.6
[CH2]S(=O)(=O)C1CCN(C#N)C1	[CH2-]S(=O)(=O)C1CCN(C#N)C1	270.9
CS(=O)(=O)[C]1CCN(C#N)C1	CS(=O)(=O)[C-]1CCN(C#N)C1	245.3
CCC1CCCC(C[NH])N1	CCC1CCCC(C[NH-])N1	95.0
CCC1CCCC(CN)[N]1	CCC1CCCC(CN)[N-]1	114.5